Calculated positions (Å), relaxed molecules. Atoms in no particular order

atom x y z
H1 -0.26 -2.93 -3.97
N2 1.54 3.95 0.40
C3 -0.40 -2.05 0.43
H4 -2.62 -1.23 2.04
H5 0.42 -4.15 -2.90
C6 0.42 -3.09 -3.14
C7 -1.10 0.11 1.46
C8 1.38 3.10 1.58
C9 -0.25 -0.90 -2.09
H10 2.05 4.79 0.63
C11 0.03 -2.27 -1.95
H12 0.63 4.24 0.07
H13 -0.20 -0.45 -3.07
H14 0.17 -3.88 -0.54
H15 -0.87 1.97 2.55
H16 -0.45 -2.50 1.41
H17 -2.40 0.26 3.11
H18 -0.81 0.92 -1.12
H19 1.42 -2.82 -3.49
H20 2.38 2.88 1.96
C21 -0.05 -2.82 -0.68
C22 0.72 1.81 1.20
H23 0.82 3.57 2.40
C24 -0.68 -0.69 0.29
C25 -0.59 -0.13 -0.99
C26 -0.41 1.37 1.76
C27 -2.10 -0.31 2.25
H28 1.20 1.24 0.41

SMILES: C=C(/C=C/CN)c1ccc(C)cc1

---

atom x y z
F1 1.99 -1.64 -1.29
H2 -1.39 1.67 -2.23
C3 -0.27 3.78 -0.01
C4 -0.54 -1.12 1.35
H5 1.45 -3.08 0.00
C6 0.82 -1.17 0.72
C7 -0.69 0.33 -0.78
H8 0.25 0.92 1.07
C9 1.06 -2.14 -0.39
H10 0.00 4.68 0.48
C11 -0.06 0.05 0.52
H12 -0.61 -0.99 2.42
H13 1.67 -1.02 1.37
C14 -0.92 1.56 -1.26
H15 0.14 -2.35 -0.94
C16 -0.56 2.76 -0.58
H17 -1.01 -0.51 -1.38
H18 -1.31 -1.74 0.92

SMILES: C#C/C=C\[C@H]1C[C@H]1CF

---

atom x y z
H1 0.81 -1.43 0.71
C2 -1.18 -1.05 -1.13
H3 -3.15 -0.38 -1.50
C4 0.29 -0.88 -1.31
C5 1.01 -0.62 0.01
H6 0.73 -1.79 -1.75
H7 -0.02 2.43 2.35
C8 3.64 -0.37 -0.38
H9 0.50 -0.06 -1.99
C10 -2.09 -0.23 -1.66
C11 2.45 -0.48 -0.18
O12 -0.74 -0.57 2.03
O13 0.52 0.60 0.58
H14 -1.32 2.34 1.16
H15 4.68 -0.28 -0.54
C16 -0.39 0.48 1.57
H17 -1.79 0.61 -2.28
H18 -1.59 1.72 2.80
H19 -1.51 -1.87 -0.50
C20 -0.87 1.83 2.01

SMILES: C#C[C@H](CC=C)OC(C)=O

---

atom x y z
C1 -0.02 -1.26 1.44
C2 -0.45 -1.05 2.69
H3 -0.42 -1.84 3.42
H4 0.38 -2.22 1.15
C5 0.39 0.47 -1.87
H6 -0.94 2.89 0.07
O7 0.90 -1.77 -1.14
H8 -0.15 2.52 -2.26
H9 0.75 0.26 -2.87
C10 0.43 -0.51 -0.89
H11 1.17 -1.83 -2.05
H12 -0.85 -0.09 2.97
C13 -0.54 1.93 -0.23
N14 -0.51 0.99 0.71
C15 -0.04 -0.22 0.40
C16 -0.10 1.72 -1.53

SMILES: C=Cc1ncccc1O